**Computed conformers (gas phase, atoms numbered as in the SMILES, hydrogens last, machine-learned potential, ±0.4 kJ/mol)**

ON[C@H]1C[C@@H](/C=C/c2ccn(COc3cccc(S)c3)n2)CCN1

conformer: shape, energy above the lowest (kJ/mol)
1: H25-O1-N2-C3 92°; O1-N2-C3-C4 160°; C4-C5-C6-C7 -120°; C6-C7-C8-C9 -2°; C10-N11-C12-O13 -62°; N2 on C3 equatorial; C6 on C5 equatorial, 0.00
2: H25-O1-N2-C3 -124°; O1-N2-C3-C4 71°; C4-C5-C6-C7 -118°; C6-C7-C8-C9 -4°; C10-N11-C12-O13 96°; N2 on C3 equatorial; C6 on C5 equatorial, 2.10
3: H25-O1-N2-C3 123°; O1-N2-C3-C4 -69°; C4-C5-C6-C7 123°; C6-C7-C8-C9 0°; C10-N11-C12-O13 93°; N2 on C3 equatorial; C6 on C5 equatorial, 4.21
4: H25-O1-N2-C3 124°; O1-N2-C3-C4 -69°; C4-C5-C6-C7 -121°; C6-C7-C8-C9 175°; C10-N11-C12-O13 -84°; N2 on C3 equatorial; C6 on C5 equatorial, 8.06
5: H25-O1-N2-C3 96°; O1-N2-C3-C4 159°; C4-C5-C6-C7 3°; C6-C7-C8-C9 -1°; C10-N11-C12-O13 -79°; N2 on C3 equatorial; C6 on C5 equatorial, 9.78

ON[C@H]1C[C@@H](/C=C\c2ccn(COc3cccc(S)c3)n2)CCN1

1: H25-O1-N2-C3 -103°; O1-N2-C3-C4 -46°; C4-C5-C6-C7 -145°; C6-C7-C8-C9 156°; C10-N11-C12-O13 -67°; N2 on C3 equatorial; C6 on C5 equatorial, 0.00
2: H25-O1-N2-C3 124°; O1-N2-C3-C4 -69°; C4-C5-C6-C7 -99°; C6-C7-C8-C9 23°; C10-N11-C12-O13 -57°; N2 on C3 equatorial; C6 on C5 equatorial, 0.57
3: H25-O1-N2-C3 75°; O1-N2-C3-C4 163°; C4-C5-C6-C7 -129°; C6-C7-C8-C9 129°; C10-N11-C12-O13 -103°; N2 on C3 equatorial; C6 on C5 equatorial, 0.98
4: H25-O1-N2-C3 129°; O1-N2-C3-C4 167°; C4-C5-C6-C7 -135°; C6-C7-C8-C9 -31°; C10-N11-C12-O13 96°; N2 on C3 axial; C6 on C5 axial, 9.52
5: H25-O1-N2-C3 130°; O1-N2-C3-C4 165°; C4-C5-C6-C7 -92°; C6-C7-C8-C9 19°; C10-N11-C12-O13 -78°; N2 on C3 axial; C6 on C5 axial, 15.71

CN(/C=C/[Si](C)(C)C)CC(F)(F)F

1: C1-N2-C3-C4 5°; C3-C4-Si5-C6 0°; C1-N2-C9-C10 76°; N2-C9-C10-F11 61°, 0.00
2: C1-N2-C3-C4 167°; C3-C4-Si5-C6 -117°; C1-N2-C9-C10 -78°; N2-C9-C10-F11 62°, 6.49

CN[C@H]1COCC[C@]1(NC)OC

1: C1-N2-C3-C4 148°; C7-C8-N9-C10 -67°; C7-C8-O11-C12 -47°; N2 on C3 equatorial; N9 on C8 axial; O11 on C8 equatorial; hydrogen bond N9-H···N2 2.25 Å, 0.00
2: C1-N2-C3-C4 148°; C7-C8-N9-C10 -74°; C7-C8-O11-C12 31°; N2 on C3 equatorial; N9 on C8 axial; O11 on C8 equatorial; hydrogen bond N9-H···N2 2.20 Å, 4.92
3: C1-N2-C3-C4 83°; C7-C8-N9-C10 -55°; C7-C8-O11-C12 -79°; N2 on C3 equatorial; N9 on C8 axial; O11 on C8 equatorial, 6.13
4: C1-N2-C3-C4 76°; C7-C8-N9-C10 -66°; C7-C8-O11-C12 177°, 14.60
5: C1-N2-C3-C4 86°; C7-C8-N9-C10 -49°; C7-C8-O11-C12 -175°, 19.21

O=S(=O)(Nc1ccccc1)[C@H]1C[C@H]2CCCC[C@@H]21

1: O1-S2-N4-C5 168°; S2-N4-C5-C6 -128°; O1-S2-C11-C12 -44°; C12 on C13 equatorial; C11 on C18 equatorial, 0.00
2: O1-S2-N4-C5 60°; S2-N4-C5-C6 -58°; O1-S2-C11-C12 -42°; C12 on C13 equatorial; C11 on C18 equatorial, 1.02
3: O1-S2-N4-C5 50°; S2-N4-C5-C6 -40°; O1-S2-C11-C12 -173°; C12 on C13 equatorial; C11 on C18 equatorial, 2.75
4: O1-S2-N4-C5 -152°; S2-N4-C5-C6 -19°; O1-S2-C11-C12 -159°; C12 on C13 equatorial; C11 on C18 equatorial, 7.41

O=S(=O)(Nc1ccccc1)[C@H]1C[C@@H]2CCCC[C@H]21

1: O1-S2-N4-C5 -169°; S2-N4-C5-C6 132°; O1-S2-C11-C12 -57°; C12 on C13 equatorial; C11 on C18 equatorial, 0.00
2: O1-S2-N4-C5 170°; S2-N4-C5-C6 -125°; O1-S2-C11-C12 -41°; C12 on C13 equatorial; C11 on C18 equatorial, 2.09
3: O1-S2-N4-C5 -44°; S2-N4-C5-C6 -150°; O1-S2-C11-C12 65°; C12 on C13 equatorial; C11 on C18 equatorial, 10.14
4: O1-S2-N4-C5 165°; S2-N4-C5-C6 -70°; O1-S2-C11-C12 -59°; C12 on C13 equatorial; C11 on C18 equatorial, 12.05